**Isomers of C12H20FNO2, computed (isolated molecules, 298.15 K, from a machine-learned potential, ±0.03 eV)**

isomer: relative enthalpy (eV)
- COC(=O)[C@H]1CC[C@@]2(F)CCCC[C@@H](N)[C@H]12: 0.000
- CC[C@]12C[C@H](F)C[C@@]1(NC)OCC[C@@H]2C=O: 1.081